Isomers (computed, isolated molecules, 298.15 K)

C9H14O2 (±0.2 kcal/mol):

isomer	relative enthalpy (kcal/mol)
CC(=O)C[C@H]1O[C@@H]1C1CCC1	0.0
CC(=O)C[C@H]1O[C@H]1C1CCC1	1.5

C10H8O2 (±0.5 kcal/mol):

isomer	relative enthalpy (kcal/mol)
C#Cc1ccc(OC(C)=O)cc1	0.0
O=C1C=CC=C[C@H]1c1ccco1	3.4
C#Cc1cccc(C(=O)CO)c1	8.6
C#C/C=C\[C@H](C=O)c1ccco1	43.5

C11H12ClFN4O4S (±0.3 kcal/mol):

isomer	relative enthalpy (kcal/mol)
CS[C@](CCl)(C(=O)Nc1coc(C)n1)[C@H](F)Oc1cnon1	0.0
CS[C@](CCl)(C(=O)Nc1coc(C)n1)[C@@H](F)Oc1cnon1	0.7

C10H10N2O5S (±0.3 kcal/mol):

isomer	relative enthalpy (kcal/mol)
C[S@](=O)CC(=O)O/N=C/c1ccc([N+](=O)[O-])cc1	0.0
C[S@](=O)CC(=O)O/N=C\c1ccc([N+](=O)[O-])cc1	0.6

C8H9NS (±0.2 kcal/mol):

isomer	relative enthalpy (kcal/mol)
Nc1ccc(/C=C/S)cc1	0.0
Nc1ccc(/C=C\S)cc1	0.5

C11H11ClN2 (±0.6 kcal/mol):

isomer	relative enthalpy (kcal/mol)
CN(C)c1ccc2ccc(Cl)cc2n1	0.0
CN(C)c1ccc2ccc(Cl)nc2c1	4.8
Cc1ccc(-c2cc(CCl)n[nH]2)cc1	6.5
ClCc1cc(Cc2ccccc2)[nH]n1	10.3

C5H6N2O4S2 (±0.6 kcal/mol):

isomer	relative enthalpy (kcal/mol)
COC(=O)c1ncc(S(N)(=O)=O)s1	0.0
CS(=O)(=O)c1nnsc1OCC=O	51.0
NS(=O)(=O)COc1nc2c(o1)CS2	55.2

C7H3F6N (±0.6 kcal/mol):

isomer	relative enthalpy (kcal/mol)
FC(F)(F)c1ccc(C(F)(F)F)nc1	0.0
FC(F)(F)c1ccnc(C(F)(F)F)c1	0.1